Calculated isomers (gas phase, 298.15 K)

C14H19N4OPS (±0.9 kcal/mol)

isomer	ΔH relative to the lowest isomer listed (kcal/mol)
CP(C)[C@]1(C)C[C@H](/N=C(/C#N)n2cccn2)[C@H]2OCS[C@H]21	1.7
CP(C)C[C@](C)(CCC(=O)c1cccnn1)c1cnns1	0.0

C7H14BNO2 (±0.2 kcal/mol)

isomer	ΔH relative to the lowest isomer listed (kcal/mol)
OB(O)[C@H]1NCC[C@@H]2CC[C@H]21	6.4
OB(O)[C@H]1NCC[C@H]2CC[C@@H]21	6.4
OB(O)[C@H]1NCC[C@H]2CC[C@H]21	0.0
OB(O)[C@H]1NCC[C@@H]2CC[C@@H]21	0.0